Computed conformers (gas phase, atoms numbered as in the SMILES, hydrogens last, from a machine-learned potential, ±0.004 eV)

**[SiH3]/C=C/OCOc1ccccc1**

| conformer | shape | ΔE (eV) |
| --- | --- | --- |
| 1 | C2-C3-O4-C5 7°; C3-O4-C5-O6 -71°; O4-C5-O6-C7 -74°; C5-O6-C7-C8 -169° | 0.000 |
| 2 | C2-C3-O4-C5 8°; C3-O4-C5-O6 -72°; O4-C5-O6-C7 -75°; C5-O6-C7-C8 16° | 0.001 |
| 3 | C2-C3-O4-C5 175°; C3-O4-C5-O6 -67°; O4-C5-O6-C7 -74°; C5-O6-C7-C8 -168° | 0.025 |
| 4 | C2-C3-O4-C5 -1°; C3-O4-C5-O6 -178°; O4-C5-O6-C7 -79°; C5-O6-C7-C8 -166° | 0.070 |

**[SiH3]/C=C\OCOc1ccccc1**

| conformer | shape | ΔE (eV) |
| --- | --- | --- |
| 1 | C2-C3-O4-C5 166°; C3-O4-C5-O6 -68°; O4-C5-O6-C7 -74°; C5-O6-C7-C8 -168° | 0.000 |
| 2 | C2-C3-O4-C5 157°; C3-O4-C5-O6 -66°; O4-C5-O6-C7 -71°; C5-O6-C7-C8 11° | 0.021 |
| 3 | C2-C3-O4-C5 9°; C3-O4-C5-O6 -67°; O4-C5-O6-C7 -73°; C5-O6-C7-C8 -169° | 0.078 |
| 4 | C2-C3-O4-C5 -166°; C3-O4-C5-O6 93°; O4-C5-O6-C7 -70°; C5-O6-C7-C8 -77° | 0.103 |